Computed enthalpies of isomers (gas phase, 298.15 K, machine-learned potential, ±0.4 kcal/mol)

**C8H16N2O2**

isomer: enthalpy above the lowest of these (kcal/mol)
CC(C)C1CCN([N+](=O)[O-])CC1: 79.2
CC(C)N1CCC([N+](=O)[O-])CC1: 72.5
CCN1CCN(OC(C)=O)CC1: 50.7
CON1CCC(NC(C)=O)CC1: 40.8
COC1CCN(NC(C)=O)CC1: 33.8
CN(C)N1CCC(C(=O)O)CC1: 29.2
COC(=O)C1CCN(CN)CC1: 12.8
CCN1CCN(C(=O)OC)CC1: 11.7
CC(=O)OC1CCN(CN)CC1: 10.0
CC(=O)NC1CCN(CO)CC1: 5.8
COC(=O)N1CCC(CN)CC1: 2.8
CC(C)N1CCN(C(=O)O)CC1: 0.0

**C9H13FN4O4**

O=CN1CC[C@@H](COc2cnn(CO)n2)O[C@H]1F: 2.6
O=CN1CC[C@@H](COc2cnn(CO)n2)O[C@@H]1F: 0.0